## Torsional energies, calculated (isolated molecules, the rest relaxed at each angle, atoms numbered as in the SMILES, hydrogens last, ±0.004 eV)

### C[S@@](=O)[C@@H]1CCN=N1

{"c1_s2_c4_c5_angle_degrees": 0, "relative_energy_ev": 0.485}
{"c1_s2_c4_c5_angle_degrees": 15, "relative_energy_ev": 0.489}
{"c1_s2_c4_c5_angle_degrees": 30, "relative_energy_ev": 0.421}
{"c1_s2_c4_c5_angle_degrees": 45, "relative_energy_ev": 0.240}
{"c1_s2_c4_c5_angle_degrees": 60, "relative_energy_ev": 0.153}
{"c1_s2_c4_c5_angle_degrees": 75, "relative_energy_ev": 0.123}
{"c1_s2_c4_c5_angle_degrees": 90, "relative_energy_ev": 0.139}
{"c1_s2_c4_c5_angle_degrees": 105, "relative_energy_ev": 0.175}
{"c1_s2_c4_c5_angle_degrees": 120, "relative_energy_ev": 0.195}
{"c1_s2_c4_c5_angle_degrees": 135, "relative_energy_ev": 0.175}
{"c1_s2_c4_c5_angle_degrees": 150, "relative_energy_ev": 0.121}
{"c1_s2_c4_c5_angle_degrees": 165, "relative_energy_ev": 0.061}
{"c1_s2_c4_c5_angle_degrees": 180, "relative_energy_ev": 0.000}
{"c1_s2_c4_c5_angle_degrees": 195, "relative_energy_ev": 0.022}
{"c1_s2_c4_c5_angle_degrees": 210, "relative_energy_ev": 0.070}
{"c1_s2_c4_c5_angle_degrees": 225, "relative_energy_ev": 0.107}
{"c1_s2_c4_c5_angle_degrees": 240, "relative_energy_ev": 0.108}
{"c1_s2_c4_c5_angle_degrees": 255, "relative_energy_ev": 0.073}
{"c1_s2_c4_c5_angle_degrees": 270, "relative_energy_ev": 0.026}
{"c1_s2_c4_c5_angle_degrees": 285, "relative_energy_ev": 0.008}
{"c1_s2_c4_c5_angle_degrees": 300, "relative_energy_ev": 0.052}
{"c1_s2_c4_c5_angle_degrees": 315, "relative_energy_ev": 0.148}
{"c1_s2_c4_c5_angle_degrees": 330, "relative_energy_ev": 0.281}
{"c1_s2_c4_c5_angle_degrees": 345, "relative_energy_ev": 0.407}

### C/C=C/OC(F)(F)F

{"c2_c3_o4_c5_angle_degrees": 0, "relative_energy_ev": 0.052}
{"c2_c3_o4_c5_angle_degrees": 15, "relative_energy_ev": 0.058}
{"c2_c3_o4_c5_angle_degrees": 30, "relative_energy_ev": 0.074}
{"c2_c3_o4_c5_angle_degrees": 45, "relative_energy_ev": 0.089}
{"c2_c3_o4_c5_angle_degrees": 60, "relative_energy_ev": 0.089}
{"c2_c3_o4_c5_angle_degrees": 75, "relative_energy_ev": 0.074}
{"c2_c3_o4_c5_angle_degrees": 90, "relative_energy_ev": 0.055}
{"c2_c3_o4_c5_angle_degrees": 105, "relative_energy_ev": 0.039}
{"c2_c3_o4_c5_angle_degrees": 120, "relative_energy_ev": 0.023}
{"c2_c3_o4_c5_angle_degrees": 135, "relative_energy_ev": 0.009}
{"c2_c3_o4_c5_angle_degrees": 150, "relative_energy_ev": 0.002}
{"c2_c3_o4_c5_angle_degrees": 165, "relative_energy_ev": 0.000}
{"c2_c3_o4_c5_angle_degrees": 180, "relative_energy_ev": 0.000}
{"c2_c3_o4_c5_angle_degrees": 195, "relative_energy_ev": 0.000}
{"c2_c3_o4_c5_angle_degrees": 210, "relative_energy_ev": 0.002}
{"c2_c3_o4_c5_angle_degrees": 225, "relative_energy_ev": 0.009}
{"c2_c3_o4_c5_angle_degrees": 240, "relative_energy_ev": 0.023}
{"c2_c3_o4_c5_angle_degrees": 255, "relative_energy_ev": 0.039}
{"c2_c3_o4_c5_angle_degrees": 270, "relative_energy_ev": 0.055}
{"c2_c3_o4_c5_angle_degrees": 285, "relative_energy_ev": 0.074}
{"c2_c3_o4_c5_angle_degrees": 300, "relative_energy_ev": 0.089}
{"c2_c3_o4_c5_angle_degrees": 315, "relative_energy_ev": 0.089}
{"c2_c3_o4_c5_angle_degrees": 330, "relative_energy_ev": 0.074}
{"c2_c3_o4_c5_angle_degrees": 345, "relative_energy_ev": 0.058}

### CC(=O)[C@@H](C)Cl

{"c1_c2_c4_c5_angle_degrees": 0, "relative_energy_ev": 0.166}
{"c1_c2_c4_c5_angle_degrees": 15, "relative_energy_ev": 0.173}
{"c1_c2_c4_c5_angle_degrees": 30, "relative_energy_ev": 0.149}
{"c1_c2_c4_c5_angle_degrees": 45, "relative_energy_ev": 0.118}
{"c1_c2_c4_c5_angle_degrees": 60, "relative_energy_ev": 0.101}
{"c1_c2_c4_c5_angle_degrees": 75, "relative_energy_ev": 0.103}
{"c1_c2_c4_c5_angle_degrees": 90, "relative_energy_ev": 0.094}
{"c1_c2_c4_c5_angle_degrees": 105, "relative_energy_ev": 0.097}
{"c1_c2_c4_c5_angle_degrees": 120, "relative_energy_ev": 0.088}
{"c1_c2_c4_c5_angle_degrees": 135, "relative_energy_ev": 0.061}
{"c1_c2_c4_c5_angle_degrees": 150, "relative_energy_ev": 0.026}
{"c1_c2_c4_c5_angle_degrees": 165, "relative_energy_ev": 0.004}
{"c1_c2_c4_c5_angle_degrees": 180, "relative_energy_ev": 0.000}
{"c1_c2_c4_c5_angle_degrees": 195, "relative_energy_ev": 0.003}
{"c1_c2_c4_c5_angle_degrees": 210, "relative_energy_ev": 0.018}
{"c1_c2_c4_c5_angle_degrees": 225, "relative_energy_ev": 0.025}
{"c1_c2_c4_c5_angle_degrees": 240, "relative_energy_ev": 0.021}
{"c1_c2_c4_c5_angle_degrees": 255, "relative_energy_ev": 0.010}
{"c1_c2_c4_c5_angle_degrees": 270, "relative_energy_ev": 0.002}
{"c1_c2_c4_c5_angle_degrees": 285, "relative_energy_ev": 0.006}
{"c1_c2_c4_c5_angle_degrees": 300, "relative_energy_ev": 0.020}
{"c1_c2_c4_c5_angle_degrees": 315, "relative_energy_ev": 0.030}
{"c1_c2_c4_c5_angle_degrees": 330, "relative_energy_ev": 0.067}
{"c1_c2_c4_c5_angle_degrees": 345, "relative_energy_ev": 0.121}

### COC[C@@H]1C=COC1

{"o2_c3_c4_c5_angle_degrees": 0, "relative_energy_ev": 0.277}
{"o2_c3_c4_c5_angle_degrees": 15, "relative_energy_ev": 0.246}
{"o2_c3_c4_c5_angle_degrees": 30, "relative_energy_ev": 0.154}
{"o2_c3_c4_c5_angle_degrees": 45, "relative_energy_ev": 0.100}
{"o2_c3_c4_c5_angle_degrees": 60, "relative_energy_ev": 0.077}
{"o2_c3_c4_c5_angle_degrees": 75, "relative_energy_ev": 0.100}
{"o2_c3_c4_c5_angle_degrees": 90, "relative_energy_ev": 0.158}
{"o2_c3_c4_c5_angle_degrees": 105, "relative_energy_ev": 0.215}
{"o2_c3_c4_c5_angle_degrees": 120, "relative_energy_ev": 0.231}
{"o2_c3_c4_c5_angle_degrees": 135, "relative_energy_ev": 0.185}
{"o2_c3_c4_c5_angle_degrees": 150, "relative_energy_ev": 0.103}
{"o2_c3_c4_c5_angle_degrees": 165, "relative_energy_ev": 0.029}
{"o2_c3_c4_c5_angle_degrees": 180, "relative_energy_ev": 0.000}
{"o2_c3_c4_c5_angle_degrees": 195, "relative_energy_ev": 0.025}
{"o2_c3_c4_c5_angle_degrees": 210, "relative_energy_ev": 0.085}
{"o2_c3_c4_c5_angle_degrees": 225, "relative_energy_ev": 0.147}
{"o2_c3_c4_c5_angle_degrees": 240, "relative_energy_ev": 0.177}
{"o2_c3_c4_c5_angle_degrees": 255, "relative_energy_ev": 0.156}
{"o2_c3_c4_c5_angle_degrees": 270, "relative_energy_ev": 0.099}
{"o2_c3_c4_c5_angle_degrees": 285, "relative_energy_ev": 0.050}
{"o2_c3_c4_c5_angle_degrees": 300, "relative_energy_ev": 0.043}
{"o2_c3_c4_c5_angle_degrees": 315, "relative_energy_ev": 0.087}
{"o2_c3_c4_c5_angle_degrees": 330, "relative_energy_ev": 0.167}
{"o2_c3_c4_c5_angle_degrees": 345, "relative_energy_ev": 0.244}

### N=C=NC[C@@H]1CO1

{"c2_n3_c4_c5_angle_degrees": 0, "relative_energy_ev": 0.006}
{"c2_n3_c4_c5_angle_degrees": 15, "relative_energy_ev": 0.004}
{"c2_n3_c4_c5_angle_degrees": 30, "relative_energy_ev": 0.007}
{"c2_n3_c4_c5_angle_degrees": 45, "relative_energy_ev": 0.011}
{"c2_n3_c4_c5_angle_degrees": 60, "relative_energy_ev": 0.012}
{"c2_n3_c4_c5_angle_degrees": 75, "relative_energy_ev": 0.010}
{"c2_n3_c4_c5_angle_degrees": 90, "relative_energy_ev": 0.006}
{"c2_n3_c4_c5_angle_degrees": 105, "relative_energy_ev": 0.002}
{"c2_n3_c4_c5_angle_degrees": 120, "relative_energy_ev": 0.000}
{"c2_n3_c4_c5_angle_degrees": 135, "relative_energy_ev": 0.001}
{"c2_n3_c4_c5_angle_degrees": 150, "relative_energy_ev": 0.011}
{"c2_n3_c4_c5_angle_degrees": 165, "relative_energy_ev": 0.016}
{"c2_n3_c4_c5_angle_degrees": 180, "relative_energy_ev": 0.018}
{"c2_n3_c4_c5_angle_degrees": 195, "relative_energy_ev": 0.018}
{"c2_n3_c4_c5_angle_degrees": 210, "relative_energy_ev": 0.016}
{"c2_n3_c4_c5_angle_degrees": 225, "relative_energy_ev": 0.013}
{"c2_n3_c4_c5_angle_degrees": 240, "relative_energy_ev": 0.008}
{"c2_n3_c4_c5_angle_degrees": 255, "relative_energy_ev": 0.009}
{"c2_n3_c4_c5_angle_degrees": 270, "relative_energy_ev": 0.012}
{"c2_n3_c4_c5_angle_degrees": 285, "relative_energy_ev": 0.014}
{"c2_n3_c4_c5_angle_degrees": 300, "relative_energy_ev": 0.020}
{"c2_n3_c4_c5_angle_degrees": 315, "relative_energy_ev": 0.019}
{"c2_n3_c4_c5_angle_degrees": 330, "relative_energy_ev": 0.015}
{"c2_n3_c4_c5_angle_degrees": 345, "relative_energy_ev": 0.010}